# Calculated reaction enthalpies from bond strengths (isolated molecules, 298.15 K, bond dissociation enthalpies in kcal/mol, machine-learned potential, ±0.5 kcal/mol)

CS(=O)(=O)OCCCCC=O + N (ammonia) → NCC=O + CCCOS(C)(=O)=O
Broken: C-C in CS(=O)(=O)OCCCCC=O 84.5, N-H in N (ammonia) 107.2
Formed: C-N in NCC=O 79.3, C-H in CCCOS(C)(=O)=O 101.9
ΔH = 191.7 - 181.2 = 10.5 kcal/mol